# Calculated bond dissociation enthalpies (isolated molecules, 298.15 K, machine-learned potential, ±0.5 kcal/mol)

## N#Cc1cnc(S)nc1

bond	radicals formed	bond dissociation enthalpy (kcal/mol)
C-C	[C]#N + Sc1nc[c]cn1	133.6
C-H	N#Cc1[c]nc(S)nc1 + [H]	108.3
S-H	N#Cc1cnc([S])nc1 + [H]	89.9
C-S	N#Cc1cn[c]nc1 + [SH]	88.5

## N#Cc1cnc([N+](=O)[O-])nc1

bond	radicals formed	bond dissociation enthalpy (kcal/mol)
C-C	[C]#N + O=[N+]([O-])c1nc[c]cn1	131.3
C-H	N#Cc1[c]nc([N+](=O)[O-])nc1 + [H]	109.8
C-N	N#Cc1cn[c]nc1 + O=[N+][O-]	61.8

## N#Cc1cncnc1

bond	radicals formed	bond dissociation enthalpy (kcal/mol)
C-C	[C]#N + [c]1cncnc1	132.1
C-H	N#Cc1cn[c]nc1 + [H]	109.9
C-H	N#Cc1[c]ncnc1 + [H]	108.1